# Geometry and vibrations of N[C@H](/N=C/c1cc2ccnnc2cn1)Nc1nnsn1, C10H9N9S, calculated (gas phase, Å, at the energy minimum)

29
C10H9N9S
N 0.9821 1.7091 2.7051
C 0.5217 2.0573 1.3912
N 0.1360 0.9258 0.5641
C -0.2014 -0.1501 1.1508
C -0.6277 -1.3317 0.3781
C -0.6825 -1.3242 -0.9935
C -1.0959 -2.4975 -1.6590
C -1.2102 -2.6684 -3.0499
C -1.6311 -3.8923 -3.4952
N -1.9399 -4.9415 -2.6793
N -1.8424 -4.8059 -1.3909
C -1.4315 -3.6153 -0.8743
C -1.3394 -3.5066 0.5386
N -0.9541 -2.4155 1.1478
N 1.5161 2.7612 0.5861
C 1.8115 4.0553 0.8708
N 2.4905 4.8092 -0.0673
N 2.7126 5.9998 0.3728
S 2.0941 6.1541 1.8979
N 1.5071 4.6426 2.0143
H 1.0474 2.5455 3.2691
H 1.9081 1.3020 2.6485
H -0.3591 2.6949 1.5164
H -0.1949 -0.2617 2.2335
H -0.4120 -0.4306 -1.5381
H -0.9770 -1.8674 -3.7373
H -1.7469 -4.1065 -4.5472
H -1.5994 -4.3682 1.1408
H 1.5181 2.5267 -0.3938

Harmonic vibrations (cm^-1): 19, 30, 38, 62, 87, 115, 139, 161, 182, 229, 237, 286, 294, 325, 362, 381, 407, 470, 485, 508, 521, 541, 549, 555, 615, 624, 639, 673, 714, 754, 758, 797, 809, 817, 840, 853, 879, 895, 919, 948, 966, 969, 982, 997, 1030, 1036, 1058, 1090, 1112, 1161, 1174, 1200, 1203, 1240, 1276, 1295, 1310, 1312, 1350, 1374, 1387, 1414, 1424, 1478, 1490, 1506, 1576, 1591, 1624, 1658, 1665, 1707, 3026, 3120, 3182, 3195, 3203, 3215, 3504, 3596, 3613
Zero-point energy: 543.3 kJ/mol
Entropy at 298.15 K (vibrations below 60 cm^-1 counted as 60): 545.7 J/(mol K)
Rotational constants (GHz): 1.149, 0.096, 0.089